# Calculated enthalpies of isomers of C12H20 (isolated molecules, 298.15 K, from a machine-learned potential, ±0.9 kJ/mol)

isomer	enthalpy above the lowest of these (kJ/mol)
C1CC([C@@H]2C[C@H]3CCC[C@@H]2C3)C1	0.0
C1CC([C@@H]2C[C@@H]3CCC[C@H]2C3)C1	6.0